Reaction enthalpies from bond strengths, computed (gas phase, 298.15 K, bond dissociation enthalpies in kJ/mol, from a machine-learned potential, ±3 kJ/mol)

C#CCC(=O)Nc1cccc(C(F)(F)F)c1 + [H][H] (hydrogen) → C#CCC(=O)Nc1ccccc1 + FC(F)F (fluoroform); broken C-C in C#CCC(=O)Nc1cccc(C(F)(F)F)c1 462, H-H in [H][H] (hydrogen) 435; formed C-H in C#CCC(=O)Nc1ccccc1 471, C-H in FC(F)F (fluoroform) 446; ΔH 897 - 917 = -20 kJ/mol